Computed conformers (gas phase, atoms numbered as in the SMILES, hydrogens last, from a machine-learned potential, ±0.1 kcal/mol):

**FC(F)(F)OC(F)(F)c1nnoc1Cl**

conformer: shape | ΔE (kcal/mol)
- 1: F1-C2-O5-C6 79°; C2-O5-C6-F7 77°; O5-C6-C9-N10 61° | 0.00
- 2: F1-C2-O5-C6 -79°; C2-O5-C6-F7 39°; O5-C6-C9-N10 149° | 0.04
- 3: F1-C2-O5-C6 43°; C2-O5-C6-F7 163°; O5-C6-C9-N10 -51° | 0.54
- 4: F1-C2-O5-C6 -75°; C2-O5-C6-F7 166°; O5-C6-C9-N10 119° | 0.95

14
FC(F)(F)OC(F)(F)c1nnoc1Cl conformer 1, 0.00 kcal/mol
F 2.8853 -0.5872 0.8817
C 2.4405 -0.2676 -0.3209
F 2.9826 -1.0806 -1.2024
F 2.8119 0.9743 -0.5868
O 1.0823 -0.4393 -0.4164
C 0.2397 0.5228 0.1075
F 0.1747 1.5814 -0.7128
F 0.7062 0.9665 1.2843
C -1.1122 -0.0804 0.2625
N -1.3225 -1.1628 1.0779
N -2.5249 -1.5000 1.0685
O -3.2326 -0.5986 0.1826
C -2.3173 0.2408 -0.2755
Cl -2.8137 1.4307 -1.3501

14
FC(F)(F)OC(F)(F)c1nnoc1Cl conformer 2, 0.04 kcal/mol
F 0.2400 -0.6525 -2.7763
C -0.8964 -0.4460 -2.1308
F -1.6075 0.4343 -2.8036
F -1.5569 -1.5886 -2.0708
O -0.6757 0.0987 -0.8918
C -0.2665 -0.7199 0.1464
F 0.6159 -1.6346 -0.2952
F -1.3031 -1.3973 0.6449
C 0.3341 0.1497 1.1963
N 0.2709 -0.1690 2.5280
N 0.8669 0.6845 3.2189
O 1.4031 1.6888 2.3208
C 1.0471 1.3037 1.1072
Cl 1.5281 2.2482 -0.1940

14
FC(F)(F)OC(F)(F)c1nnoc1Cl conformer 3, 0.54 kcal/mol
F 1.2406 -0.7227 -1.2739
C 1.6161 -1.3741 -0.1758
F 1.3082 -2.6504 -0.3389
F 2.9187 -1.2669 -0.0387
O 1.0519 -0.8568 0.9531
C -0.2949 -0.5099 0.9429
F -0.6130 -0.4079 2.2323
F -1.0311 -1.4935 0.4082
C -0.5796 0.7732 0.2368
N 0.1147 1.9172 0.5356
N -0.2872 2.8755 -0.1592
O -1.3432 2.3893 -1.0183
C -1.4739 1.1033 -0.7301
Cl -2.6273 0.2237 -1.5739

14
FC(F)(F)OC(F)(F)c1nnoc1Cl conformer 4, 0.95 kcal/mol
F -1.1974 1.2496 -2.4612
C -0.3809 1.4711 -1.4461
F 0.2597 2.6017 -1.6548
F -1.1185 1.5888 -0.3463
O 0.5684 0.4974 -1.3302
C 0.2100 -0.7476 -0.8099
F 1.2499 -1.5253 -1.1205
F -0.8713 -1.2196 -1.4280
C -0.0061 -0.7529 0.6688
N -1.1972 -1.0752 1.2622
N -1.1069 -1.0088 2.5070
O 0.2520 -0.6078 2.8351
C 0.8632 -0.4693 1.6726
Cl 2.4752 -0.0022 1.6513

**C[S@@](=O)CNC(=O)C(N)N**

- 1: C1-S2-C4-N5 -63°; S2-C4-N5-C6 104°; C4-N5-C6-O7 5°; N5-C6-C8-N9 20°; C6-C8-N9-H18 85° | 0.00
- 2: C1-S2-C4-N5 -61°; S2-C4-N5-C6 106°; C4-N5-C6-O7 4°; N5-C6-C8-N9 -143°; C6-C8-N9-H18 -154° | 0.47
- 3: C1-S2-C4-N5 -111°; S2-C4-N5-C6 70°; C4-N5-C6-O7 25°; N5-C6-C8-N9 156°; C6-C8-N9-H18 56°; hydrogen bond N5-H···N10 2.13 Å | 1.25
- 4: C1-S2-C4-N5 -174°; S2-C4-N5-C6 -93°; C4-N5-C6-O7 -10°; N5-C6-C8-N9 -99°; C6-C8-N9-H18 57° | 2.80
- 5: C1-S2-C4-N5 -176°; S2-C4-N5-C6 -100°; C4-N5-C6-O7 -6°; N5-C6-C8-N9 23°; C6-C8-N9-H18 -170° | 3.07

**O=C1[C@H](C2CC2)CC[C@@H]1S**

- 1: C2-C3-C4-C5 153°; C8-C9-S10-H22 -165° | 0.00
- 2: C2-C3-C4-C5 -79°; C8-C9-S10-H22 -163° | 0.10
- 3: C2-C3-C4-C5 -27°; C8-C9-S10-H22 -160° | 0.44
- 4: C2-C3-C4-C5 -94°; C8-C9-S10-H22 -148° | 1.18
- 5: C2-C3-C4-C5 -31°; C8-C9-S10-H22 -55° | 1.91

**c1ccc(OCC2CC2)cc1**

- 1: C3-C4-O5-C6 178°; C4-O5-C6-C7 -178°; O5-C6-C7-C8 -152° | 0.00
- 2: C3-C4-O5-C6 0°; C4-O5-C6-C7 -180°; O5-C6-C7-C8 -36° | 0.54
- 3: C3-C4-O5-C6 4°; C4-O5-C6-C7 76°; O5-C6-C7-C8 78° | 0.81

**Oc1cnc(S)cn1**

- 1: H9-O1-C2-C3 -180°; N4-C5-S6-H11 0° | 0.00
- 2: H9-O1-C2-C3 1°; N4-C5-S6-H11 -1° | 4.33

12
Oc1cnc(S)cn1 conformer 1, 0.00 kcal/mol
O 0.1197 -2.4749 -1.1307
C 0.1042 -1.2475 -0.5775
C -1.1115 -0.7219 -0.1322
N -1.1743 0.4827 0.4184
C -0.0299 1.1638 0.5261
S -0.0565 2.7704 1.2497
C 1.1744 0.6302 0.0795
N 1.2393 -0.5826 -0.4747
H 1.0353 -2.6588 -1.3680
H -2.0271 -1.2878 -0.2271
H -1.3745 2.7454 1.4687
H 2.1008 1.1811 0.1679

12
Oc1cnc(S)cn1 conformer 2, 4.33 kcal/mol
O -1.2863 2.2143 -0.9698
C -0.6149 1.1641 -0.4475
C -0.8130 -0.1483 -0.8795
N -0.1399 -1.1646 -0.3505
C 0.7330 -0.8711 0.6114
S 1.6599 -2.1714 1.3557
C 0.9226 0.4442 1.0365
N 0.2494 1.4613 0.5066
H -1.8952 1.8984 -1.6415
H -1.5235 -0.3833 -1.6631
H 1.0765 -3.1243 0.6227
H 1.6314 0.6807 1.8189

**NS(=O)(=O)[C@@H](CO)c1ccccc1**

- 1: H14-N1-S2-O3 146°; N1-S2-C5-C6 -72°; S2-C5-C6-O7 -73°; C5-C6-O7-H19 60°; S2-C5-C8-C9 86°; hydrogen bond O7-H···O3 2.03 Å | 0.00
- 2: H14-N1-S2-O3 -17°; N1-S2-C5-C6 -178°; S2-C5-C6-O7 69°; C5-C6-O7-H19 -58°; S2-C5-C8-C9 112°; hydrogen bond O7-H···O3 2.11 Å | 1.42
- 3: H14-N1-S2-O3 -141°; N1-S2-C5-C6 53°; S2-C5-C6-O7 -80°; C5-C6-O7-H19 57°; S2-C5-C8-C9 102° | 1.89
- 4: H14-N1-S2-O3 14°; N1-S2-C5-C6 -66°; S2-C5-C6-O7 -174°; C5-C6-O7-H19 -60°; S2-C5-C8-C9 93° | 2.11
- 5: H14-N1-S2-O3 126°; N1-S2-C5-C6 63°; S2-C5-C6-O7 -174°; C5-C6-O7-H19 -62°; S2-C5-C8-C9 113° | 2.21